Isomers (calculated, isolated molecules, 298.15 K):

C6H12N2O (±0.19 kcal/mol)

isomer	ΔH relative to the lowest isomer listed (kcal/mol)
CN(C)CC(=O)/C=C/N	4.9
CN(C)CC(=O)/C=C\N	0.0

C7H12N2O2 (±0.2 kcal/mol)

isomer	ΔH relative to the lowest isomer listed (kcal/mol)
CN(C)[C@@H]1NC(=O)[C@@H]1[C@@H]1CO1	3.1
CN(C)[C@@H]1NC(=O)[C@H]1[C@H]1CO1	0.0
CN(C)[C@@H]1NC(=O)[C@@H]1[C@H]1CO1	1.3
CN(C)[C@@H]1NC(=O)[C@H]1[C@@H]1CO1	0.7

C16H13N3O2S (±0.9 kcal/mol)

isomer	ΔH relative to the lowest isomer listed (kcal/mol)
OCc1ccc(Oc2ccccc2)c(/N=C/c2ncsn2)c1	58.0
CC(=O)Nc1nscc1NC(=O)c1ccc2ccccc2c1	0.0
O=C(Nc1ccc2c(c1)CCCS2)c1cncc2ocnc12	20.2

C10H14N2O (±0.6 kcal/mol)

isomer	ΔH relative to the lowest isomer listed (kcal/mol)
CC(C)(C)c1ccc(C(N)=O)nc1	2.5
CC(=O)Nc1ccc(C(C)C)nc1	9.5
CC(=O)Nc1cnccc1C(C)C	12.6
CC(C)(C)c1ccc(C(N)=O)cn1	4.9
CC(C)(C)c1ccncc1C(N)=O	11.7
CC(C)(C)c1cccc(C(N)=O)n1	0.0
CC(=O)Nc1cccc(C(C)C)n1	2.5
CC(=O)Nc1ccncc1C(C)C	11.8

C16H23NO3S (±0.3 kcal/mol)

isomer	ΔH relative to the lowest isomer listed (kcal/mol)
O=C[C@@]1(COc2cc[nH]c2)CC[C@@H]2SCCC[C@H]2C[C@@H]1O	3.8
O=C[C@@]1(COc2cc[nH]c2)CC[C@@H]2SCCC[C@@H]2C[C@H]1O	4.5
O=C[C@@]1(COc2cc[nH]c2)CC[C@@H]2SCCC[C@@H]2C[C@@H]1O	1.2
O=C[C@@]1(COc2cc[nH]c2)CC[C@@H]2SCCC[C@H]2C[C@H]1O	0.0

C11H13BF3N5O3S (±0.3 kcal/mol)

isomer	ΔH relative to the lowest isomer listed (kcal/mol)
C=Cc1nsc(N[C@@H](O[C@@H](C)B(O)O)c2c[nH]c(C(F)(F)F)n2)n1	4.3
C=Cc1nsc(N[C@@H](O[C@H](C)B(O)O)c2c[nH]c(C(F)(F)F)n2)n1	0.0

C17H27NO2 (±0.3 kcal/mol)

isomer	ΔH relative to the lowest isomer listed (kcal/mol)
CO[C@@H](Cc1cccnc1C)C[C@H]1CCCC[C@H]1OC	1.1
CO[C@@H](Cc1cccnc1C)C[C@@H]1CCCC[C@@H]1OC	0.0
CO[C@@H](Cc1cccnc1C)C[C@@H]1CCCC[C@H]1OC	0.9
CO[C@@H](Cc1cccnc1C)C[C@H]1CCCC[C@@H]1OC	1.1

C8H15NO (±0.2 kcal/mol)

isomer	ΔH relative to the lowest isomer listed (kcal/mol)
C/N=C(/CCCO)C1CC1	0.0
C/N=C(\CCCO)C1CC1	1.1